Heats of reaction (computed, gas phase, 298.15 K, from a machine-learned potential, ±0.6 kcal/mol)

reaction: heat of reaction (kcal/mol); ΔG (kcal/mol)
C=CCOCC=CF + [H][H] = C=CCOCCCF: -30.4; -22.2
C=CCOCC=CF + O = C=CCOCC(O)CF: -12.1; -0.8
C=CCOCC=CF + BrBr = C=CCOCC(Br)C(F)Br: -27.3; -15.7
C=CCOCC=CF + BrBr = FC=CCOCC(Br)CBr: -29.0; -17.5
C=CCOCC=CF + Br = C=CCOCC(Br)CF: -17.0; -6.3
C=CCOCC=CF + ClCl = C=CC(Cl)OCC=CF + Cl: -33.8; -33.0
C=CCOCC=CF + ClCl = C=CCOC(Cl)C=CF + Cl: -32.6; -32.4
C=CCOCC=CF + C=CC=C = C=CCOCC1CC=CCC1F: -44.1; -29.3
C=CCOCC=CNC(C)=O + C=CC=C = C=CCOCC1CC=CCC1NC(C)=O: -37.9; -23.1
C=CCOCC=CNC(C)=O + O = C=CCOCC(O)CNC(C)=O: -8.0; 3.1
C=CCOCC=CNC(C)=O + ClCl = C=CCOCC=CNC(=O)CCl + Cl: -23.9; -23.1
C=CCOCC=CNC(C)=O + C = C=CCOCC + C=CNC(C)=O: 6.1; 3.1
C=CCOCC=CNC(C)=O + Cl = CC(=O)NC=CCOCCCCl: -14.3; -3.7
C=CCOCC=CNC(C)=O + [H][H] = CCCOCC=CNC(C)=O: -28.5; -20.5
C=CCOCC=CNC(C)=O + BrBr = C=CCOCC(Br)C(Br)NC(C)=O: -23.2; -11.6
C=CCOCC=CNC(C)=O + C=CC=C = CC(=O)NC=CCOCC1CC=CCC1: -40.6; -25.3
C=CCOCC=CO + [H][H] = C=CCOCCCO: -24.8; -16.5
C=CCOCC=CO + C = C=C + CCOCC=CO: 5.0; 3.4
C=CCOCC=CO + O = C=CCOCCC(O)O: -15.3; -3.8
C=CCOCC=CO + ClCl = C=CC(Cl)OCC=CO + Cl: -31.9; -31.8
C=CCOCC=CO + C = C=CCOCC + C=CO: 5.6; 2.9
C=CCOCC=CO + ClCl = C=CCOC(Cl)C=CO + Cl: -34.0; -33.6
C=CCOCC=CO + C=CC=C = OC=CCOCC1CC=CCC1: -41.0; -26.1
C=CCOCC=CO + O = C=CCOCC(O)CO: -7.0; 3.9